Reaction energies, computed (isolated molecules, 298.15 K, ±0.7 kcal/mol)

reaction	type	reaction enthalpy (kcal/mol)	ΔG (kcal/mol)
C=C(C=CS(C)=O)c1ccc(C)cc1 + water (O) = Cc1ccc(C(C)(O)C=CS(C)=O)cc1	addition of water to the C=C bond	-7.2	4.4
C=C(C=CS(C)=O)c1ccc(C)cc1 + hydrogen ([H][H]) = C=C(CCS(C)=O)c1ccc(C)cc1	hydrogenation of the C=C bond	-27.0	-18.1
C=C(C=CS)CC#N + methane (C) = C=C(C)C=CS + acetonitrile (CC#N)	exchange of groups with methane	0.2	-1.1
C=C(C=CS)CC#N + bromine (BrBr) = C=C(CC#N)C(Br)C(S)Br	addition of bromine to the C=C bond	-19.7	-8.0
C=C(C=CS)CCl + bromine (BrBr) = C=C(CCl)C(Br)C(S)Br	addition of bromine to the C=C bond	-19.7	-8.0
C=C(C=CS)CCl + water (O) = C=C(C=CS)CO + hydrogen chloride (Cl)	exchange of chlorine for hydroxyl	5.4	5.9
C=C(C=CSC)CF + methane (C) = C=CC=CSC + CCF	exchange of groups with methane	3.0	0.9
C=C(C=CSC)CF + methane (C) = C=CCF + CC=CSC	exchange of groups with methane	8.7	5.9
C=C(C=CSC)Oc1ccccc1 + water (O) = CSC=CC(C)(O)Oc1ccccc1	addition of water to the C=C bond	-12.6	-0.8
C=C(C=CSC)Oc1ccccc1 + ethylene (C=C) = CSC1C=C(Oc2ccccc2)CCC1	Diels-Alder reaction with ethylene	-40.4	-26.1
C=C(C=CSC)c1ccc(N)cc1 + water (O) = CSC=CC(C)(O)c1ccc(N)cc1	addition of water to the C=C bond	-6.5	4.9
C=C(C=CSC)c1ccc(N)cc1 + 1,3-butadiene (C=CC=C) = CSC=CC1(c2ccc(N)cc2)CC=CCC1	Diels-Alder reaction with 1,3-butadiene	-34.0	-18.1